# Isomers of C5H10ClNO2, calculated (isolated molecules, 298.15 K, ±1.7 kJ/mol)

| isomer | ΔH relative to the lowest isomer listed (kJ/mol) |
| --- | --- |
| O=C(CCO)NCCCl | 0 |
| O=C(CCCl)NCCO | 6 |
| C[C@@H](CCl)OC(=O)CN | 11 |
| NCCOC(=O)CCCl | 22 |